Computed geometry (isolated molecules, Å, at the energy minimum)

25
C8H14O3
O 1.3427 -0.8544 -2.5718
C -0.6410 -0.1630 2.3911
C -0.4037 -0.0429 -0.0582
C -0.8020 0.7610 1.1768
H 0.3910 -0.4875 2.5230
H 0.0487 2.6345 0.4641
C 1.4289 -1.8621 -3.5861
H -2.5581 1.7290 1.9490
H -2.4021 1.8407 0.1902
O 1.3930 -2.4992 -1.0414
H -0.2454 2.5685 2.2007
H 1.6046 -0.4880 0.6007
C 0.0940 1.9893 1.3421
H 1.4897 0.7086 -0.6966
H -2.9088 0.3258 0.9262
H -0.9410 0.3735 3.2917
C 1.0875 -0.2322 -0.3215
C 1.2955 -1.3336 -1.3232
H 1.1344 1.7174 1.5174
H 1.4834 -1.3251 -4.5258
H 2.3151 -2.4733 -3.4375
H -1.2704 -1.0466 2.2920
C -2.2591 1.1885 1.0508
O -1.2229 -0.5339 -0.7996
H 0.5463 -2.4951 -3.5541
SMILES: COC(=O)CC(=O)C(C)(C)C

17
C5H7NO4
C 0.9254 2.9387 0.3258
H -0.4604 -2.6922 -2.7355
N -0.7611 -2.5244 -1.7943
H 1.0598 -0.7614 1.4001
H 1.8230 3.4370 0.6715
H 0.0371 3.4800 0.6394
O 0.9346 -1.0668 -1.3311
C -0.0727 -1.6724 -1.0188
H 0.9276 2.8447 -0.7564
O 0.9541 1.6381 0.9287
C 0.0146 -0.4962 1.2545
H -0.4928 -0.4641 2.2166
C -0.0751 0.8577 0.5968
H -1.5763 -2.9748 -1.4199
C -0.6647 -1.5236 0.3891
O -0.9867 1.1948 -0.1146
O -1.5864 -2.2151 0.7484
SMILES: COC(=O)CC(=O)C(N)=O

19
C6H8O5
C 1.9833 0.3507 -0.7664
C 0.6900 1.0071 -1.1807
H 0.2841 0.4959 -2.0506
H 0.0813 -3.2996 1.0199
O -0.2594 0.6788 1.0210
H 0.9411 2.0246 -1.4723
H -2.2822 2.3257 1.1639
C 0.8528 -1.6712 -0.0925
O 3.0521 0.8328 -0.9854
H -3.3877 2.1526 -0.2288
O 1.9421 -0.8333 -0.0645
O -1.4899 1.5995 -0.6135
O 0.0601 -1.6867 -0.9896
C -2.5718 1.7020 0.3228
H 1.8282 -2.9967 1.2513
C 0.8498 -2.5419 1.1176
H 0.6512 -1.9099 1.9818
H -2.8471 0.7151 0.6834
C -0.3779 1.0543 -0.1176
SMILES: COC(=O)CC(=O)OC(C)=O

20
C8H8O4
C -0.8074 0.1839 -0.6872
C 1.9103 2.4403 2.3828
C -1.4475 -1.0749 -1.2042
C -0.0044 -0.1184 0.5653
O -0.5742 -1.7943 -1.9198
O -2.5855 -1.4022 -0.9968
C -1.0729 -3.0653 -2.3517
C 1.3514 3.0833 1.3235
H -0.2668 -3.5178 -2.9169
O 0.0520 -1.2254 1.0565
H 1.7222 0.2625 2.9400
H -1.3284 -3.6745 -1.4889
O 0.6147 2.2310 0.5745
H 2.5401 2.8818 3.1337
H 1.3830 4.1013 0.9822
C 0.7067 1.0073 1.1746
C 1.4896 1.0839 2.2869
H -0.1469 0.6214 -1.4352
H -1.9548 -2.9345 -2.9727
H -1.5813 0.9105 -0.4467
SMILES: COC(=O)CC(=O)c1ccco1

17
C6H7NO3
H 1.1481 1.7783 0.2937
H 0.9202 -0.9998 -1.9804
H -0.1214 2.7915 -0.4296
H -0.7812 -0.9157 -1.4731
C 0.2216 0.9520 -1.4515
N -0.1137 0.9550 3.2909
O -1.9675 0.8727 0.4356
H 0.5402 -2.2278 1.5193
C 0.1625 1.7726 -0.1705
O 0.5993 -0.8240 0.0683
O 0.2571 1.4554 -2.5440
H 0.7813 -2.8816 -0.1173
C 0.2312 -0.5519 -1.2614
H -0.8253 -2.2925 0.3790
C -0.4474 1.0563 2.1876
C -0.8566 1.1942 0.7762
C 0.2516 -2.1347 0.4771
SMILES: COCC(=O)CC(=O)C#N

19
C6H7F3O3
H -1.3385 -0.7548 2.4911
H -0.3086 1.7326 -0.7027
H 0.6669 1.4478 -2.1545
C -0.2684 -0.8137 2.3193
F -2.4858 0.2960 -0.6104
C 1.4073 0.1006 0.9682
O 0.2072 -1.3501 -1.4354
C -1.8531 -0.1819 -1.6834
F -2.0718 0.6663 -2.6959
O 2.6934 1.2429 -0.6716
C 0.3692 1.0326 -1.1919
H 2.0095 0.5802 1.7444
C 1.6071 0.8410 -0.3376
C -0.3368 -0.2794 -1.4163
H 1.7782 -0.9209 0.8219
O 0.0382 0.1010 1.2859
H 0.2622 -0.5569 3.2392
H -0.0005 -1.8314 2.0240
F -2.3757 -1.3520 -1.9944
SMILES: COCC(=O)CC(=O)C(F)(F)F